**Bonds broken and formed (calculated, gas phase, 298.15 K, bond dissociation enthalpies in kcal/mol, from a machine-learned potential, ±0.6 kcal/mol)**

COC(=O)c1cc(C(=O)O)nnc1C#C[Si](C)(CCl)CC=O + hydrogen chloride, Cl -> C[Si](C#Cc1nnc(C(=O)O)cc1C(=O)OCCl)(CCl)CC=O + hydrogen, [H][H]
Broken: C-H in COC(=O)c1cc(C(=O)O)nnc1C#C[Si](C)(CCl)CC=O 100.9, Cl-H in hydrogen chloride, Cl 103.0
Formed: C-Cl in C[Si](C#Cc1nnc(C(=O)O)cc1C(=O)OCCl)(CCl)CC=O 79.6, H-H in hydrogen, [H][H] 104.1
ΔH = 203.9 - 183.7 = 20.2 kcal/mol

OCCC1=NCCO1 + hydrogen peroxide, OO -> OCC(O)C1=NCCO1 + water, O
Broken: C-H in OCCC1=NCCO1 93.6, O-O in hydrogen peroxide, OO 50.1
Formed: C-O in OCC(O)C1=NCCO1 87.7, H-O in water, O 118.6
ΔH = 143.7 - 206.3 = -62.6 kcal/mol